**Calculated conformers (isolated molecules, atoms numbered as in the SMILES, hydrogens last, from a machine-learned potential, ±0.1 kcal/mol)**

O/N=C/OB(O)[C@@]1(S)[C@H](F)CCN[C@@H]1B(O)O:

| conformer | shape | energy above the lowest (kcal/mol) |
| --- | --- | --- |
| 1 | H18-O1-N2-C3 180°; N2-C3-O4-B5 -2°; C3-O4-B5-O6 4°; O4-B5-O6-H20 -3°; O4-B5-C7-S8 173°; B5 on C7 equatorial; S8 on C7 axial; F10 on C9 equatorial; B15 on C14 equatorial; hydrogen bond O6-H···N2 1.90 Å; hydrogen bond O16-H···N13 2.27 Å | 0.00 |
| 2 | H18-O1-N2-C3 180°; N2-C3-O4-B5 180°; C3-O4-B5-O6 4°; O4-B5-O6-H20 175°; O4-B5-C7-S8 103°; B5 on C7 equatorial; S8 on C7 axial; F10 on C9 equatorial; B15 on C14 equatorial | 3.97 |
| 3 | H18-O1-N2-C3 -180°; N2-C3-O4-B5 177°; C3-O4-B5-O6 5°; O4-B5-O6-H20 -178°; O4-B5-C7-S8 86°; B5 on C7 equatorial; S8 on C7 axial; F10 on C9 equatorial; B15 on C14 equatorial | 7.67 |
| 4 | H18-O1-N2-C3 2°; N2-C3-O4-B5 2°; C3-O4-B5-O6 -3°; O4-B5-O6-H20 4°; O4-B5-C7-S8 -75°; B5 on C7 axial; S8 on C7 equatorial; F10 on C9 axial; B15 on C14 axial; hydrogen bond O6-H···N2 1.89 Å; hydrogen bond O17-H···N13 2.13 Å | 9.21 |

O/N=C/OB(O)[C@]1(S)[C@@H](B(O)O)NCC[C@@H]1F:

| conformer | shape | energy above the lowest (kcal/mol) |
| --- | --- | --- |
| 1 | H18-O1-N2-C3 1°; N2-C3-O4-B5 0°; C3-O4-B5-O6 0°; O4-B5-O6-H20 0°; O4-B5-C7-S8 121°; B5 on C7 equatorial; S8 on C7 axial; B10 on C9 equatorial; F17 on C16 axial; hydrogen bond O6-H···N2 1.91 Å | 0.00 |
| 2 | H18-O1-N2-C3 180°; N2-C3-O4-B5 -1°; C3-O4-B5-O6 0°; O4-B5-O6-H20 1°; O4-B5-C7-S8 -32°; hydrogen bond O6-H···N2 1.91 Å; hydrogen bond O12-H···N13 2.10 Å | 3.98 |
| 3 | H18-O1-N2-C3 0°; N2-C3-O4-B5 179°; C3-O4-B5-O6 -2°; O4-B5-O6-H20 178°; O4-B5-C7-S8 166°; hydrogen bond O11-H···N13 2.24 Å | 5.36 |
| 4 | H18-O1-N2-C3 177°; N2-C3-O4-B5 -1°; C3-O4-B5-O6 -1°; O4-B5-O6-H20 1°; O4-B5-C7-S8 167°; hydrogen bond O6-H···N2 1.89 Å | 7.65 |

O/N=C/OB(O)c1ccccc1F:

| conformer | shape | energy above the lowest (kcal/mol) |
| --- | --- | --- |
| 1 | H14-O1-N2-C3 180°; N2-C3-O4-B5 46°; C3-O4-B5-O6 -158°; O4-B5-O6-H16 5°; O4-B5-C7-C8 -149° | 0.00 |
| 2 | H14-O1-N2-C3 180°; N2-C3-O4-B5 176°; C3-O4-B5-O6 -3°; O4-B5-O6-H16 175°; O4-B5-C7-C8 148° | 1.29 |
| 3 | H14-O1-N2-C3 -180°; N2-C3-O4-B5 163°; C3-O4-B5-O6 169°; O4-B5-O6-H16 -3°; O4-B5-C7-C8 -43° | 1.72 |
| 4 | H14-O1-N2-C3 179°; N2-C3-O4-B5 171°; C3-O4-B5-O6 171°; O4-B5-O6-H16 175°; O4-B5-C7-C8 129° | 2.54 |

O/N=C/OB(O)c1cscn1:

| conformer | shape | energy above the lowest (kcal/mol) |
| --- | --- | --- |
| 1 | H12-O1-N2-C3 -179°; N2-C3-O4-B5 -179°; C3-O4-B5-O6 0°; O4-B5-O6-H14 180°; O4-B5-C7-C8 1° | 0.00 |
| 2 | H12-O1-N2-C3 178°; N2-C3-O4-B5 -1°; C3-O4-B5-O6 0°; O4-B5-O6-H14 0°; O4-B5-C7-C8 -178°; hydrogen bond O6-H···N2 1.91 Å | 0.93 |
| 3 | H12-O1-N2-C3 180°; N2-C3-O4-B5 180°; C3-O4-B5-O6 0°; O4-B5-O6-H14 178°; O4-B5-C7-C8 171° | 6.74 |

O/N=C/OB(O)c1nncs1:

| conformer | shape | energy above the lowest (kcal/mol) |
| --- | --- | --- |
| 1 | H12-O1-N2-C3 180°; N2-C3-O4-B5 179°; C3-O4-B5-O6 0°; O4-B5-O6-H14 180°; O4-B5-C7-N8 179° | 0.00 |
| 2 | H12-O1-N2-C3 175°; N2-C3-O4-B5 -42°; C3-O4-B5-O6 165°; O4-B5-O6-H14 174°; O4-B5-C7-N8 -169°; hydrogen bond O6-H···N8 2.23 Å | 2.34 |
| 3 | H12-O1-N2-C3 180°; N2-C3-O4-B5 180°; C3-O4-B5-O6 180°; O4-B5-O6-H14 0°; O4-B5-C7-N8 0° | 2.66 |
| 4 | H12-O1-N2-C3 178°; N2-C3-O4-B5 -52°; C3-O4-B5-O6 160°; O4-B5-O6-H14 172°; O4-B5-C7-N8 -34° | 6.85 |
| 5 | H12-O1-N2-C3 -180°; N2-C3-O4-B5 -179°; C3-O4-B5-O6 1°; O4-B5-O6-H14 -179°; O4-B5-C7-N8 9° | 6.98 |

O/N=C\OB(O)c1nncs1:

| conformer | shape | energy above the lowest (kcal/mol) |
| --- | --- | --- |
| 1 | H12-O1-N2-C3 180°; N2-C3-O4-B5 -179°; C3-O4-B5-O6 0°; O4-B5-O6-H14 180°; O4-B5-C7-N8 -180° | 0.00 |
| 2 | H12-O1-N2-C3 -177°; N2-C3-O4-B5 64°; C3-O4-B5-O6 17°; O4-B5-O6-H14 178°; O4-B5-C7-N8 -176° | 1.12 |
| 3 | H12-O1-N2-C3 180°; N2-C3-O4-B5 -178°; C3-O4-B5-O6 180°; O4-B5-O6-H14 0°; O4-B5-C7-N8 -2° | 2.54 |
| 4 | H12-O1-N2-C3 -176°; N2-C3-O4-B5 52°; C3-O4-B5-O6 -152°; O4-B5-O6-H14 8°; O4-B5-C7-N8 14° | 2.93 |
| 5 | H12-O1-N2-C3 179°; N2-C3-O4-B5 -52°; C3-O4-B5-O6 155°; O4-B5-O6-H14 171°; O4-B5-C7-N8 -28° | 5.63 |